Bond dissociation enthalpies of Cc1ncnn1COC(C(N)=O)N(C)C (calculated, gas phase, 298.15 K, some bonds left out, ±3 kJ/mol):

bond: radicals formed, bond dissociation enthalpy (kJ/mol)
C-C: [CH3] + CN(C)C(OCn1[c]ncn1)C(N)=O, 472.9
C-N: CC1=NC=N[N]1 + [CH2]OC(C(N)=O)N(C)C, 394.6
C-O: Cc1ncnn1C[O] + CN(C)[CH]C(N)=O, 339.5
C-C: Cc1ncnn1CO[CH]N(C)C + N[C]=O, 352.0
C-N: Cc1ncnn1COC([C]=O)N(C)C + [NH2], 426.8
C-N: Cc1ncnn1CO[CH]C(N)=O + C[N]C, 321.4
C-N: C[N]C(OCn1ncnc1C)C(N)=O + [CH3], 338.1
C-H: [CH2]c1ncnn1COC(C(N)=O)N(C)C + [H], 386.7
C-H: Cc1n[c]nn1COC(C(N)=O)N(C)C + [H], 494.7
C-H: Cc1ncnn1[CH]OC(C(N)=O)N(C)C + [H], 407.4
C-H: Cc1ncnn1CO[C](C(N)=O)N(C)C + [H], 372.0
N-H: Cc1ncnn1COC(C([NH])=O)N(C)C + [H], 481.0
C-H: [CH2]N(C)C(OCn1ncnc1C)C(N)=O + [H], 396.2